Calculated reaction thermochemistry (gas phase, 298.15 K, from a machine-learned potential, ±0.6 kcal/mol)

reaction	type	heat of reaction (kcal/mol)
CC(=O)Cc1ncccc1C(F)F + ClCl (chlorine) -> CC(=O)Cc1ncccc1C(F)(F)Cl + Cl (hydrogen chloride)	chlorination of a saturated carbon	-27.7
CC(=O)Cc1ncccc1C(F)F + CO (methanol) -> COC(C)(O)Cc1ncccc1C(F)F	addition of methanol to the carbonyl group	-12.1
CC(=O)Cc1ncccc1C(F)F + ClCl (chlorine) -> CC(=O)Cc1nc(Cl)ccc1C(F)F + Cl (hydrogen chloride)	chlorination of the aromatic ring	-30.4
CC(=O)Cc1ncccc1C(F)F + C (methane) -> CC(C)=O (acetone) + Cc1ncccc1C(F)F	exchange of groups with methane	3.2
NC(=O)c1cc(N)[nH]n1 + O (water) -> N (ammonia) + Nc1cc(C(=O)O)n[nH]1	hydrolysis of the C(=O)-N bond	3.7
NC(=O)c1cc(N)[nH]n1 + ClCl (chlorine) -> NC(=O)c1n[nH]c(N)c1Cl + Cl (hydrogen chloride)	chlorination of the aromatic ring	-24.7
NC(=O)c1cc(N)[nH]n1 + O[N+](=O)[O-] (nitric acid) -> NC(=O)c1n[nH]c(N)c1[N+](=O)[O-] + O (water)	nitration of the aromatic ring with nitric acid	-25.5
NC(=O)c1cc(N)[nH]n1 + C (methane) -> Cc1cc(N)[nH]n1 + NC=O (formamide)	exchange of groups with methane	10.4
CCOc1ncncn1 + C (methane) -> CC (ethane) + COc1ncncn1	exchange of groups with methane	5.9
CCOc1ncncn1 + ClCl (chlorine) -> CCOc1ncnc(Cl)n1 + Cl (hydrogen chloride)	chlorination of the aromatic ring	-30.3
CCOc1ncncn1 + ClCl (chlorine) -> CC(Cl)Oc1ncncn1 + Cl (hydrogen chloride)	chlorination of a saturated carbon	-30.4
CCOc1ncncn1 + O[N+](=O)[O-] (nitric acid) -> CCOc1ncnc([N+](=O)[O-])n1 + O (water)	nitration of the aromatic ring with nitric acid	-23.6
NC(=O)CNC(=O)CCl + O (water) -> NC(=O)CNC(=O)CO + Cl (hydrogen chloride)	exchange of chlorine for hydroxyl	4.0
NC(=O)CNC(=O)CCl + C (methane) -> CCNC(=O)CCl + NC=O (formamide)	exchange of groups with methane	8.9
NC(=O)CNC(=O)CCl + ClCl (chlorine) -> NC(=O)CNC(=O)C(Cl)Cl + Cl (hydrogen chloride)	chlorination of a saturated carbon	-22.9
NC(=O)CNC(=O)CCl + ClCl (chlorine) -> NC(=O)C(Cl)NC(=O)CCl + Cl (hydrogen chloride)	chlorination of a saturated carbon	-27.7
N#CCNC(=O)OCC=O + O (water) -> N#CCNC(=O)OCC(O)O	hydration of the carbonyl group	-10.1
N#CCNC(=O)OCC=O + C (methane) -> CC#N (acetonitrile) + CNC(=O)OCC=O	exchange of groups with methane	-1.7
N#CCNC(=O)OCC=O + OO (hydrogen peroxide) -> N#CCNC(=O)OCC(=O)O + O (water)	oxidation of the C(=O)-H group with hydrogen peroxide	-88.3
N#CCNC(=O)OCC=O + [H][H] (hydrogen) -> N#CCNC(=O)OCCO	hydrogenation of the C=O bond	-20.4
COC(=O)C1CCOC1=O + O (water) -> CO (methanol) + O=C(O)C1CCOC1=O	hydrolysis of the C(=O)-O bond	4.3
COC(=O)C1CCOC1=O + ClCl (chlorine) -> COC(=O)C1CC(Cl)OC1=O + Cl (hydrogen chloride)	chlorination of a saturated carbon	-31.3
COC(=O)C1CCOC1=O + C (methane) -> CC1CCOC1=O + COC=O (methyl formate)	exchange of groups with methane	6.2
COC(=O)C1CCOC1=O + ClCl (chlorine) -> COC(=O)C1(Cl)CCOC1=O + Cl (hydrogen chloride)	chlorination of a saturated carbon	-24.0
CCNS(=O)(=O)c1cccc(C(N)=O)c1 + C (methane) -> CCNS(=O)(=O)c1cccc(C)c1 + NC=O (formamide)	exchange of groups with methane	7.9
CCNS(=O)(=O)c1cccc(C(N)=O)c1 + O[N+](=O)[O-] (nitric acid) -> CCNS(=O)(=O)c1cccc(C(N)=O)c1[N+](=O)[O-] + O (water)	nitration of the aromatic ring with nitric acid	-20.8
CCNS(=O)(=O)c1cccc(C(N)=O)c1 + C (methane) -> CC (ethane) + CNS(=O)(=O)c1cccc(C(N)=O)c1	exchange of groups with methane	4.6
CCNS(=O)(=O)c1cccc(C(N)=O)c1 + ClCl (chlorine) -> CCNS(=O)(=O)c1ccc(Cl)c(C(N)=O)c1 + Cl (hydrogen chloride)	chlorination of the aromatic ring	-25.7
CSCCOC=O + OO (hydrogen peroxide) -> CS(=O)CCOC=O + O (water)	oxidation of the sulfur atom with hydrogen peroxide	-51.8
CSCCOC=O + O (water) -> CSCCO + O=CO (formic acid)	hydrolysis of the C(=O)-O bond	2.9
CSCCOC=O + OO (hydrogen peroxide) -> CSCCOC(=O)O + O (water)	oxidation of the C(=O)-H group with hydrogen peroxide	-80.8
CSCCOC=O + ClCl (chlorine) -> CSCC(Cl)OC=O + Cl (hydrogen chloride)	chlorination of a saturated carbon	-29.5